## Tautomeric equilibria (calculated, gas phase, 298.15 K, from a machine-learned potential, ±1.9 kJ/mol)

tautomer A: tautomer B | ΔH (A to B) (kJ/mol) | ΔG (A to B) (kJ/mol)
C=CCC(O)COC(C)=O: C=CCC(O)COC(=C)O | 108.7 | 108.2
CC(=O)CC(O)CBr: C=C(O)CC(O)CBr | 45.9 | 48.3
CC(=O)CC(O)CBr: CC(O)=CC(O)CBr | 35.4 | 36.9
CC(=O)CC(O)CC(C)C: C=C(O)CC(O)CC(C)C | 53.1 | 56.5
CC(=O)CC(O)CC(C)C: CC(O)=CC(O)CC(C)C | 43.7 | 46.6